Computed conformers (gas phase, atoms numbered as in the SMILES, hydrogens last, from a machine-learned potential, ±0.4 kJ/mol)

CSc1ccnc(OC(C)=O)c1:

conformer	shape	energy above the lowest (kJ/mol)
1	C1-S2-C3-C4 176°; N6-C7-O8-C9 -132°; C7-O8-C9-C10 178°	0.00
2	C1-S2-C3-C4 -179°; N6-C7-O8-C9 87°; C7-O8-C9-C10 -174°	0.46
3	C1-S2-C3-C4 0°; N6-C7-O8-C9 83°; C7-O8-C9-C10 -173°	1.80
4	C1-S2-C3-C4 0°; N6-C7-O8-C9 46°; C7-O8-C9-C10 23°	12.25

CC(=O)N/C=C(/c1ccc(F)cc1)C1CC1:

conformer	shape	energy above the lowest (kJ/mol)
1	C1-C2-N4-C5 179°; C2-N4-C5-C6 -179°; C5-C6-C7-C8 30°; C5-C6-C14-C15 -62°	0.00
2	C1-C2-N4-C5 179°; C2-N4-C5-C6 -179°; C5-C6-C7-C8 -149°; C5-C6-C14-C15 -133°	0.14
3	C1-C2-N4-C5 177°; C2-N4-C5-C6 -179°; C5-C6-C7-C8 -31°; C5-C6-C14-C15 132°	0.41
4	C1-C2-N4-C5 0°; C2-N4-C5-C6 176°; C5-C6-C7-C8 -33°; C5-C6-C14-C15 136°	6.22